## Enthalpies of homolysis, computed (gas phase, 298.15 K, ±0.6 kcal/mol)

### COC(=O)CC(=S)OCc1ccc(C#N)cc1

bond: radicals formed; enthalpy of homolysis (kcal/mol)
C-O: methyl radical ([CH3]) + N#Cc1ccc(COC(=S)CC([O])=O)cc1; 89.4
C-O: methoxy radical (C[O]) + N#Cc1ccc(COC(=S)C[C]=O)cc1; 100.2
C-C: CO[C]=O + [CH2]C(=S)OCc1ccc(C#N)cc1; 81.5
C-C: [CH2]C(=O)OC + N#Cc1ccc(CO[C]=S)cc1; 84.8
C-O: COC(=O)C[C]=S + N#Cc1ccc(C[O])cc1; 96.9
C-O: COC(=O)CC([O])=S + [CH2]c1ccc(C#N)cc1; 52.7
C-C: [CH2]OC(=S)CC(=O)OC + N#Cc1cc[c]cc1; 102.9
C-C: COC(=O)CC(=S)OCc1cc[c]cc1 + [C]#N; 133.8
C-H: [CH2]OC(=O)CC(=S)OCc1ccc(C#N)cc1 + hydrogen atom ([H]); 99.9
C-H: COC(=O)[CH]C(=S)OCc1ccc(C#N)cc1 + hydrogen atom ([H]); 89.5
C-H: COC(=O)CC(=S)O[CH]c1ccc(C#N)cc1 + hydrogen atom ([H]); 86.3
C-H: COC(=O)CC(=S)OCc1[c]cc(C#N)cc1 + hydrogen atom ([H]); 113.1
C-H: COC(=O)CC(=S)OCc1c[c]c(C#N)cc1 + hydrogen atom ([H]); 114.6

### N#Cc1ccnc(CN)n1

C-C: [C]#N + NCc1n[c]ccn1; 123.3
C-C: N#Cc1ccn[c]n1 + [CH2]N; 96.3
C-N: [CH2]c1nccc(C#N)n1 + amino radical ([NH2]); 76.2
C-H: N#Cc1[c]cnc(CN)n1 + hydrogen atom ([H]); 116.1
C-H: N#Cc1c[c]nc(CN)n1 + hydrogen atom ([H]); 107.1
C-H: N#Cc1ccnc([CH]N)n1 + hydrogen atom ([H]); 74.5
N-H: N#Cc1ccnc(C[NH])n1 + hydrogen atom ([H]); 100.7